**Geometry, calculated (gas phase, Å, at the energy minimum)**

24
C8H12O3S
H 5.0968 -0.6220 -0.1109
H -4.3433 0.1154 -0.5133
H -0.3541 1.2683 -0.6622
O 1.2541 -0.2753 -1.1958
H 3.8357 0.1237 -1.1387
C -1.0688 1.0845 0.1422
O 3.1401 -2.0145 1.6193
C 4.0733 -0.2601 -0.1495
H -0.9504 0.3252 2.1683
C 1.4580 -0.6897 -0.0798
H 0.9848 -1.0983 1.9861
H -1.9041 2.8318 0.1420
H -2.8363 -1.2378 -1.7663
C 0.6339 -0.5517 1.1218
H -3.7127 1.4446 0.6113
H 3.9054 0.4873 0.6235
C -3.5049 0.6513 -0.0914
O -1.4327 2.2952 0.7837
C -1.9273 -0.7867 -1.3756
S 3.0129 -1.6797 0.1816
C -0.4383 0.2507 1.2149
H -1.3465 -1.5627 -0.8742
H -1.3199 -0.4284 -2.2064
C -2.2555 0.3287 -0.4306

Structure: C=C(C)[C@@H](O)/C=C\C(=O)[S@@](C)=O

24
C8H12O3S
H -4.1773 0.2056 -1.1056
C -3.3572 0.1516 -0.3950
H 0.1480 -2.1148 0.9175
H 1.6881 -2.3213 1.7687
H 0.7780 -0.8070 1.8982
C 1.0771 -0.0172 -0.7691
O -1.6660 0.8265 1.8244
C 1.1489 1.2874 -0.0249
H -3.7300 0.0995 0.6244
H 0.3066 2.7637 1.2036
S -2.4308 1.6758 -0.5690
C -1.2242 1.2932 0.8105
H 3.5487 -2.2249 0.2467
C 1.0659 -1.6150 1.2240
O -1.7084 1.6241 -1.8778
C 1.7911 -1.0861 0.0256
O -0.2576 -0.4230 -0.9803
H -0.6718 0.2336 -1.5764
H 1.5954 0.1085 -1.7251
C 0.1456 1.8451 0.6522
C 3.0095 -1.4902 -0.3348
H -2.6938 -0.6817 -0.6142
H 3.4939 -1.1004 -1.2199
H 2.1203 1.7669 -0.0038

Structure: C=C(C)[C@@H](O)/C=C\C(=O)[S@](C)=O

29
C13H13ClO2
H 0.9856 -2.5005 2.3296
H -1.6289 -1.5749 3.0483
H 1.1182 -4.1903 1.8133
C -1.4844 -1.9598 1.1557
O -1.3272 -1.0957 2.2739
O 0.1807 -0.1322 -2.3446
C -1.4673 -4.4114 1.4284
C 1.3422 4.6128 -1.4686
H -2.5409 -4.4163 1.2965
H -1.0443 -1.8086 -0.9957
C 1.6834 3.7402 -2.4971
H 1.5040 1.7231 -3.2146
C 0.7179 -3.2140 1.5507
C 0.2016 2.8557 -0.3098
H 1.1973 -2.8762 0.6311
C 1.2666 2.4215 -2.4252
H -2.5471 -2.1752 0.9939
C -0.9662 -1.2652 -0.0607
C 0.0979 0.5328 -1.3262
H -0.9809 -5.3627 1.5943
C -0.4119 -0.0513 -0.0603
H 0.3409 4.8838 0.4046
H 2.2617 4.0985 -3.3357
C 0.6004 4.1856 -0.3769
C -0.7694 -3.2751 1.3786
H -0.3830 2.5319 0.5383
H -0.3246 0.4968 0.8650
Cl 1.8501 6.2631 -1.5552
C 0.5276 1.9638 -1.3316

Structure: C=C(C)[C@@H](O)/C=C/C(=O)c1ccc(Cl)cc1

21
C7H11NO2
C -1.8440 1.2835 1.8054
C 2.2646 -0.0105 -2.1807
H -0.1111 1.6793 -0.1028
H -0.3220 -2.0080 -1.8715
H 1.5455 -1.9164 0.3243
H -3.1115 1.4100 3.3962
H 3.3393 -0.1237 -2.1437
C -1.4237 0.3146 0.7580
C -0.5215 0.6769 -0.1515
H 1.8384 0.4147 -3.0796
O -0.6709 -1.4594 -1.1659
H -3.1570 -0.1176 2.5809
C 1.4919 -0.3707 -1.1542
H 1.8237 -0.3076 0.9603
O -1.4020 2.4149 1.8915
H -1.8560 -0.6767 0.7423
H 3.1028 -1.1183 0.0441
N -2.7671 0.7987 2.6798
C 2.0288 -0.9629 0.1130
H -0.2390 0.2815 -2.2011
C -0.0093 -0.2023 -1.2448

Structure: C=C(C)[C@@H](O)/C=C/C(N)=O